# Proton affinities (calculated, gas phase, 298.15 K, ±0.5 kcal/mol)

## CC(C)(C)c1ncc(C2CC2)cn1

ion formed: atom | proton affinity (kcal/mol)
- CC(C)(C)c1ncc(C2CC2)c[nH+]1: N | 227.1

## CC(C)(C)c1ncc(C=O)cn1

- CC(C)(C)c1ncc(C=O)c[nH+]1: N | 215.3
- CC(C)(C)c1ncc(C=[OH+])cn1: O | 193.8

## CC(C)(C)c1ncc(Cl)cn1

- CC(C)(C)c1ncc(Cl)c[nH+]1: N | 217.2